A distorted molecule: calculated positions (Å) and forces (eV/Å, ±0.009); atoms in the order of the SMILES, hydrogens last

**C[C@@H](O[N+](=O)[O-])c1cccs1**

Energy above the relaxed shape: 0.44 eV

atom,x (Å),y (Å),z (Å),Fx (eV/Å),Fy (eV/Å),Fz (eV/Å)
C1,-0.96,1.32,1.68,-0.08,-0.23,-0.17
C2,0.12,0.89,0.71,0.08,-0.48,-1.23
O3,1.16,0.37,1.59,-0.23,-0.08,-0.23
N4,2.41,0.23,0.97,0.03,0.00,-0.01
O5,2.56,0.72,-0.12,-0.01,-0.01,0.00
O6,3.20,-0.38,1.64,0.00,0.01,0.01
C7,-0.30,-0.15,-0.38,-1.15,0.71,8.74
C8,-0.08,-0.16,-1.62,1.16,0.21,-5.80
C9,-0.63,-1.29,-2.27,-0.28,-0.65,-0.39
C10,-1.27,-2.13,-1.39,0.01,-0.07,-0.30
S11,-1.21,-1.53,0.21,0.39,0.51,-0.47
H12,-0.58,2.08,2.36,0.04,-0.01,-0.03
H13,-1.80,1.74,1.12,-0.01,0.00,0.00
H14,-1.33,0.48,2.26,-0.01,0.01,0.00
H15,0.52,1.74,0.17,0.05,0.12,0.10
H16,0.49,0.62,-2.11,0.01,-0.02,-0.13
H17,-0.55,-1.49,-3.32,-0.01,-0.02,-0.02
H18,-1.76,-3.06,-1.60,0.01,0.00,-0.08